Calculated conformers (gas phase, atoms numbered as in the SMILES, hydrogens last, from a machine-learned potential, ±0.1 kcal/mol)

CC(=O)C[C@@H](F)CN(C)C:

{"conformer": "1", "shape": "C1-C2-C4-C5 137°; C2-C4-C5-F6 163°; C4-C5-C7-N8 56°; C5-C7-N8-C9 77°", "energy_above_the_lowest_kcal_per_mol": 0.00}
{"conformer": "2", "shape": "C1-C2-C4-C5 158°; C2-C4-C5-F6 -179°; C4-C5-C7-N8 -36°; C5-C7-N8-C9 163°", "energy_above_the_lowest_kcal_per_mol": 0.22}
{"conformer": "3", "shape": "C1-C2-C4-C5 160°; C2-C4-C5-F6 178°; C4-C5-C7-N8 -38°; C5-C7-N8-C9 163°", "energy_above_the_lowest_kcal_per_mol": 0.24}
{"conformer": "4", "shape": "C1-C2-C4-C5 -107°; C2-C4-C5-F6 62°; C4-C5-C7-N8 -44°; C5-C7-N8-C9 165°", "energy_above_the_lowest_kcal_per_mol": 1.81}

CC(=O)C[C@@H](F)COC(C)=O:

{"conformer": "1", "shape": "C1-C2-C4-C5 159°; C2-C4-C5-F6 161°; C4-C5-C7-O8 57°; C5-C7-O8-C9 82°; C7-O8-C9-C10 -175°", "energy_above_the_lowest_kcal_per_mol": 0.00}
{"conformer": "2", "shape": "C1-C2-C4-C5 173°; C2-C4-C5-F6 171°; C4-C5-C7-O8 -51°; C5-C7-O8-C9 -117°; C7-O8-C9-C10 176°", "energy_above_the_lowest_kcal_per_mol": 0.38}
{"conformer": "3", "shape": "C1-C2-C4-C5 -110°; C2-C4-C5-F6 63°; C4-C5-C7-O8 -52°; C5-C7-O8-C9 -175°; C7-O8-C9-C10 179°", "energy_above_the_lowest_kcal_per_mol": 0.69}
{"conformer": "4", "shape": "C1-C2-C4-C5 42°; C2-C4-C5-F6 55°; C4-C5-C7-O8 174°; C5-C7-O8-C9 -80°; C7-O8-C9-C10 -179°", "energy_above_the_lowest_kcal_per_mol": 0.82}
{"conformer": "5", "shape": "C1-C2-C4-C5 178°; C2-C4-C5-F6 167°; C4-C5-C7-O8 179°; C5-C7-O8-C9 110°; C7-O8-C9-C10 -176°", "energy_above_the_lowest_kcal_per_mol": 0.89}

CC(=O)C[C@@H](F)Cc1ccccc1:

{"conformer": "1", "shape": "C1-C2-C4-C5 167°; C2-C4-C5-F6 177°; C4-C5-C7-C8 -43°; C5-C7-C8-C9 104°", "energy_above_the_lowest_kcal_per_mol": 0.00}
{"conformer": "2", "shape": "C1-C2-C4-C5 96°; C2-C4-C5-F6 -58°; C4-C5-C7-C8 69°; C5-C7-C8-C9 80°", "energy_above_the_lowest_kcal_per_mol": 0.68}
{"conformer": "3", "shape": "C1-C2-C4-C5 139°; C2-C4-C5-F6 149°; C4-C5-C7-C8 51°; C5-C7-C8-C9 64°", "energy_above_the_lowest_kcal_per_mol": 1.09}
{"conformer": "4", "shape": "C1-C2-C4-C5 178°; C2-C4-C5-F6 167°; C4-C5-C7-C8 175°; C5-C7-C8-C9 86°", "energy_above_the_lowest_kcal_per_mol": 1.23}
{"conformer": "5", "shape": "C1-C2-C4-C5 -119°; C2-C4-C5-F6 63°; C4-C5-C7-C8 65°; C5-C7-C8-C9 -105°", "energy_above_the_lowest_kcal_per_mol": 1.24}

CC(=O)C[C@@H](F)OC(F)(F)F:

{"conformer": "1", "shape": "C1-C2-C4-C5 158°; C2-C4-C5-F6 169°; C4-C5-O7-C8 156°; C5-O7-C8-F9 -62°", "energy_above_the_lowest_kcal_per_mol": 0.00}
{"conformer": "2", "shape": "C1-C2-C4-C5 -157°; C2-C4-C5-F6 71°; C4-C5-O7-C8 155°; C5-O7-C8-F9 176°", "energy_above_the_lowest_kcal_per_mol": 0.23}

17
CC(=O)C[C@@H](F)OC(F)(F)F conformer 1, 0.00 kcal/mol
C -1.1640 2.2961 -0.9554
C -1.0273 1.0192 -0.1772
O -1.3129 0.9312 0.9951
C -0.5281 -0.1873 -0.9513
C 0.0641 -1.2331 -0.0488
F 0.2654 -2.3837 -0.7626
O 1.3123 -0.7463 0.3804
C 1.7878 -1.2560 1.5404
F 0.9943 -0.9779 2.5713
F 2.9696 -0.7133 1.7576
F 1.9241 -2.5779 1.4951
H -0.1719 2.6429 -1.2466
H -1.6538 3.0518 -0.3504
H -1.7262 2.1212 -1.8728
H 0.2110 0.1015 -1.6982
H -1.3771 -0.6225 -1.4816
H -0.5670 -1.4658 0.8049

17
CC(=O)C[C@@H](F)OC(F)(F)F conformer 2, 0.23 kcal/mol
C 2.3418 -0.3093 1.8997
C 0.9425 0.0239 1.4686
O 0.1466 0.5714 2.1962
C 0.5548 -0.3893 0.0595
C -0.5957 0.4276 -0.4577
F -0.1604 1.7005 -0.7028
O -1.0115 -0.1428 -1.6769
C -2.2982 0.0826 -2.0223
F -2.4916 -0.4382 -3.2170
F -2.6009 1.3751 -2.0591
F -3.1468 -0.4942 -1.1670
H 2.5839 -1.3416 1.6476
H 3.0399 0.3276 1.3549
H 2.4525 -0.1426 2.9660
H 0.2665 -1.4419 0.0884
H 1.3967 -0.2988 -0.6264
H -1.4201 0.4902 0.2482

CC(=O)C[C@@H](F)P(C)C:

{"conformer": "1", "shape": "C1-C2-C4-C5 -110°; C2-C4-C5-F6 61°; C4-C5-P7-C8 -71°", "energy_above_the_lowest_kcal_per_mol": 0.00}
{"conformer": "2", "shape": "C1-C2-C4-C5 42°; C2-C4-C5-F6 54°; C4-C5-P7-C8 -71°", "energy_above_the_lowest_kcal_per_mol": 0.45}
{"conformer": "3", "shape": "C1-C2-C4-C5 126°; C2-C4-C5-F6 165°; C4-C5-P7-C8 -77°", "energy_above_the_lowest_kcal_per_mol": 0.46}
{"conformer": "4", "shape": "C1-C2-C4-C5 -107°; C2-C4-C5-F6 63°; C4-C5-P7-C8 174°", "energy_above_the_lowest_kcal_per_mol": 0.97}
{"conformer": "5", "shape": "C1-C2-C4-C5 -51°; C2-C4-C5-F6 178°; C4-C5-P7-C8 -67°", "energy_above_the_lowest_kcal_per_mol": 1.05}

CC(=O)C[C@@H](F)c1ccc(Cl)cc1:

{"conformer": "1", "shape": "C1-C2-C4-C5 161°; C2-C4-C5-F6 166°; C4-C5-C7-C8 95°", "energy_above_the_lowest_kcal_per_mol": 0.00}
{"conformer": "2", "shape": "C1-C2-C4-C5 115°; C2-C4-C5-F6 177°; C4-C5-C7-C8 98°", "energy_above_the_lowest_kcal_per_mol": 0.33}
{"conformer": "3", "shape": "C1-C2-C4-C5 -110°; C2-C4-C5-F6 62°; C4-C5-C7-C8 90°", "energy_above_the_lowest_kcal_per_mol": 0.65}
{"conformer": "4", "shape": "C1-C2-C4-C5 40°; C2-C4-C5-F6 56°; C4-C5-C7-C8 87°", "energy_above_the_lowest_kcal_per_mol": 1.73}
{"conformer": "5", "shape": "C1-C2-C4-C5 52°; C2-C4-C5-F6 -75°; C4-C5-C7-C8 35°", "energy_above_the_lowest_kcal_per_mol": 1.86}